Calculated positions (Å), relaxed positions (Å), forces (eV/Å, ±0.009) and work on the way back, half of force times distance (eV), distorted molecules. Atoms in the order of the SMILES, hydrogens last

C#CCCO/C=C\c1ccc(C(F)(F)F)cc1:

C1: at (5.905, -1.237, 1.971); relaxed (5.915, -1.254, 1.974); force (5.110, -0.285, 2.008); work (0.031)
C2: at (4.820, -1.206, 1.548); relaxed (4.788, -1.216, 1.553); force (-5.083, 0.285, -2.073); work (0.075)
C3: at (3.429, -1.080, 1.005); relaxed (3.428, -1.102, 1.035); force (0.401, -1.081, 2.941); work (0.056)
C4: at (3.108, 0.335, 0.774); relaxed (3.082, 0.355, 0.748); force (-1.172, 1.797, -2.171); work (0.061)
O5: at (1.715, 0.521, 0.229); relaxed (1.752, 0.478, 0.264); force (1.760, -0.435, 1.060); work (0.060)
C6: at (1.595, 0.147, -1.055); relaxed (1.598, 0.162, -1.044); force (-0.206, 0.187, -0.947); work (-0.004)
C7: at (0.392, 0.029, -1.679); relaxed (0.412, 0.040, -1.657); force (1.505, 0.154, 2.242); work (0.041)
C8: at (-0.930, 0.148, -1.126); relaxed (-0.931, 0.181, -1.103); force (-0.547, 0.678, 1.692); work (0.031)
C9: at (-2.000, -0.067, -1.986); relaxed (-2.019, -0.047, -1.953); force (-0.534, 0.845, 2.358); work (0.052)
C10: at (-3.294, 0.101, -1.492); relaxed (-3.327, 0.067, -1.503); force (-0.664, -0.836, -0.122); work (0.026)
C11: at (-3.582, 0.386, -0.156); relaxed (-3.566, 0.415, -0.180); force (1.790, 0.756, -0.498); work (0.031)
C12: at (-4.938, 0.560, 0.365); relaxed (-4.962, 0.571, 0.337); force (-1.988, 1.179, -1.270); work (0.048)
F13: at (-5.244, 1.892, 0.575); relaxed (-5.257, 1.856, 0.590); force (0.555, -1.106, 0.362); work (0.019)
F14: at (-5.171, -0.106, 1.478); relaxed (-5.141, -0.091, 1.489); force (0.095, 0.076, 0.551); work (0.005)
F15: at (-5.881, 0.171, -0.528); relaxed (-5.879, 0.122, -0.525); force (0.381, -0.199, 0.220); work (0.006)
C16: at (-2.509, 0.715, 0.694); relaxed (-2.498, 0.650, 0.683); force (0.223, -1.144, -0.461); work (0.041)
C17: at (-1.212, 0.538, 0.262); relaxed (-1.194, 0.536, 0.229); force (-0.250, -0.451, -2.810); work (0.045)
H18: at (6.916, -1.312, 2.372); relaxed (6.907, -1.305, 2.349); force (-0.975, 0.108, -0.391); work (0.009)
H19: at (2.718, -1.499, 1.775); relaxed (2.714, -1.501, 1.756); force (0.672, 0.382, -0.738); work (0.005)
H20: at (3.315, -1.674, 0.149); relaxed (3.329, -1.689, 0.122); force (-0.074, -0.728, -1.350); work (0.023)
H21: at (3.794, 0.781, 0.008); relaxed (3.785, 0.780, 0.027); force (-0.456, -0.252, 0.756); work (0.009)
H22: at (3.122, 0.920, 1.675); relaxed (3.127, 0.943, 1.661); force (0.037, 0.197, 0.262); work (0.001)
H23: at (2.543, 0.048, -1.635); relaxed (2.518, 0.028, -1.602); force (-0.810, -0.028, 0.512); work (0.019)
H24: at (0.488, -0.246, -2.668); relaxed (0.471, -0.192, -2.712); force (-0.062, -0.450, -2.040); work (0.033)
H25: at (-1.821, -0.317, -2.981); relaxed (-1.835, -0.320, -2.984); force (0.095, -0.385, -1.473); work (0.002)
H26: at (-4.097, -0.135, -2.167); relaxed (-4.153, -0.115, -2.174); force (-0.332, 0.152, -0.028); work (0.011)
H27: at (-2.678, 0.938, 1.722); relaxed (-2.691, 0.922, 1.710); force (-0.209, 0.330, 0.520); work (-0.004)
H28: at (-0.376, 0.716, 0.866); relaxed (-0.375, 0.724, 0.904); force (0.740, 0.258, 0.890); work (0.018)

Sum of the work: 0.750 eV. Energy above the relaxed shape: 0.758 eV

CP(C)C/N=C/CN:

C1: at (1.265, -1.140, -1.881); relaxed (1.338, -1.162, -1.922); force (3.005, 0.252, -2.499); work (0.158)
P2: at (0.592, 0.496, -2.116); relaxed (0.650, 0.523, -2.152); force (0.702, 1.100, -0.885); work (0.051)
C3: at (1.551, 1.351, -0.817); relaxed (1.559, 1.405, -0.824); force (0.866, 0.970, -0.592); work (0.032)
C4: at (-1.023, 0.327, -1.319); relaxed (-0.997, 0.313, -1.325); force (2.385, -3.590, 0.701); work (0.054)
N5: at (-0.870, -0.311, 0.009); relaxed (-0.918, -0.265, -0.001); force (-1.003, 0.173, -1.817); work (0.037)
C6: at (-1.288, 0.415, 0.933); relaxed (-1.236, 0.474, 0.979); force (1.115, 1.314, 3.167); work (0.141)
C7: at (-1.153, -0.010, 2.420); relaxed (-1.162, -0.009, 2.402); force (-2.105, 2.544, -1.168); work (0.021)
N8: at (-0.722, -1.262, 2.758); relaxed (-0.661, -1.353, 2.606); force (1.670, -6.583, -4.251); work (0.674)
H9: at (0.801, -1.832, -2.540); relaxed (0.794, -1.866, -2.551); force (-0.668, -0.793, -0.222); work (0.017)
H10: at (1.270, -1.401, -0.894); relaxed (1.273, -1.488, -0.886); force (-0.395, -1.069, 2.509); work (0.056)
H11: at (2.387, -1.197, -2.197); relaxed (2.380, -1.163, -2.242); force (-1.810, 0.512, 0.355); work (0.007)
H12: at (1.486, 0.919, 0.155); relaxed (1.512, 0.877, 0.129); force (0.185, -0.874, 0.634); work (0.013)
H13: at (1.157, 2.354, -0.643); relaxed (1.147, 2.407, -0.699); force (0.137, 0.202, -0.440); work (0.017)
H14: at (2.629, 1.430, -1.153); relaxed (2.602, 1.508, -1.121); force (-1.234, -0.055, 0.462); work (0.022)
H15: at (-1.496, 1.208, -1.383); relaxed (-1.490, 1.295, -1.328); force (-1.714, 3.540, 0.562); work (0.164)
H16: at (-1.583, -0.300, -1.965); relaxed (-1.574, -0.354, -1.967); force (-0.514, -1.051, -0.543); work (0.027)
H17: at (-1.549, 1.499, 0.859); relaxed (-1.592, 1.503, 0.831); force (-0.326, -0.752, -0.433); work (0.012)
H18: at (-0.498, 0.653, 2.971); relaxed (-0.544, 0.693, 2.969); force (-0.184, 0.907, -0.140); work (0.023)
H19: at (-2.191, 0.096, 2.786); relaxed (-2.162, 0.069, 2.835); force (0.387, 0.346, 0.279); work (0.008)
H20: at (0.201, -1.445, 2.221); relaxed (0.281, -1.414, 2.238); force (-1.042, 0.838, 1.617); work (-0.015)
H21: at (-1.198, -1.994, 1.994); relaxed (-1.199, -1.992, 2.034); force (0.543, 2.066, 2.702); work (0.056)

Sum of the work: 1.573 eV. Energy above the relaxed shape: 1.599 eV

CC(C)[C@H](CC=O)COC(F)(F)F:

C1: at (1.565, -1.063, 1.781); relaxed (1.666, -1.140, 1.746); force (5.935, -3.291, -2.276); work (0.466)
C2: at (0.547, -1.005, 0.808); relaxed (0.473, -1.013, 0.804); force (-5.703, 1.807, -1.088); work (0.206)
C3: at (0.365, -2.264, -0.091); relaxed (0.392, -2.262, -0.068); force (5.444, -1.540, 4.797); work (0.127)
C4: at (0.532, 0.427, -0.019); relaxed (0.568, 0.271, -0.039); force (3.601, -5.865, 2.898); work (0.493)
C5: at (0.410, 1.563, 0.843); relaxed (0.425, 1.528, 0.812); force (-0.106, 0.575, 3.605); work (-0.067)
C6: at (0.886, 2.805, 0.260); relaxed (0.875, 2.795, 0.140); force (-0.832, 3.008, -4.428); work (0.255)
O7: at (1.222, 2.876, -0.953); relaxed (1.386, 2.850, -0.954); force (-0.086, -0.282, 3.074); work (-0.005)
C8: at (-0.422, 0.304, -1.007); relaxed (-0.440, 0.308, -1.174); force (0.472, 1.760, -8.272); work (0.690)
O9: at (-1.692, 0.270, -0.662); relaxed (-1.753, 0.189, -0.580); force (-6.033, -1.232, 4.967); work (0.438)
C10: at (-2.839, 0.159, -1.321); relaxed (-2.771, 0.215, -1.441); force (5.309, 1.747, -5.859); work (0.581)
F11: at (-3.890, 0.043, -0.686); relaxed (-3.899, 0.113, -0.759); force (-2.020, 0.244, 2.272); work (-0.065)
F12: at (-2.816, -0.882, -2.256); relaxed (-2.725, -0.791, -2.324); force (0.151, 1.325, 1.088); work (0.030)
F13: at (-2.824, 1.389, -2.122); relaxed (-2.817, 1.346, -2.156); force (-1.214, -2.177, 0.963); work (0.026)
H14: at (1.771, -0.306, 2.437); relaxed (1.744, -0.314, 2.452); force (-0.059, 2.025, 1.481); work (0.004)
H15: at (2.664, -1.218, 1.140); relaxed (2.597, -1.184, 1.175); force (-2.523, 0.521, 1.680); work (0.123)
H16: at (1.516, -2.002, 2.290); relaxed (1.591, -2.058, 2.329); force (-0.039, -0.485, 0.721); work (0.026)
H17: at (-0.410, -0.918, 1.395); relaxed (-0.442, -0.956, 1.400); force (0.336, -0.299, -0.371); work (-0.001)
H18: at (-0.453, -2.370, -0.627); relaxed (-0.524, -2.298, -0.654); force (-3.832, 0.140, -2.602); work (0.176)
H19: at (0.353, -3.238, 0.638); relaxed (0.418, -3.156, 0.555); force (0.126, 2.295, -1.502); work (0.161)
H20: at (1.293, -2.404, -0.687); relaxed (1.241, -2.311, -0.752); force (-0.659, 0.058, 0.023); work (0.019)
H21: at (1.507, 0.143, -0.412); relaxed (1.550, 0.293, -0.522); force (0.298, 1.531, -0.811); work (0.166)
H22: at (-0.696, 1.601, 1.113); relaxed (-0.614, 1.668, 1.128); force (1.334, 0.581, 0.112); work (0.075)
H23: at (1.025, 1.459, 1.808); relaxed (1.001, 1.459, 1.738); force (-1.141, -0.065, -1.044); work (0.050)
H24: at (0.669, 3.823, 0.731); relaxed (0.720, 3.717, 0.727); force (0.614, -1.341, 0.236); work (0.086)
H25: at (-0.260, -0.458, -1.730); relaxed (-0.291, -0.517, -1.867); force (0.696, -1.450, -0.077); work (0.037)
H26: at (-0.295, 1.135, -1.728); relaxed (-0.377, 1.247, -1.717); force (-0.067, 0.412, 0.415); work (0.028)

Sum of the work: 4.126 eV. Energy above the relaxed shape: 4.209 eV